Conformers, calculated (gas phase, atoms numbered as in the SMILES, hydrogens last, ±0.4 kJ/mol)

C[C@H]1C[C@@]2(C(F)F)CCCC[C@H]12

conformer	shape	ΔE (kJ/mol)
1	C3-C4-C5-F6 73°; C3 on C4 equatorial; C5 on C4 axial; C2 on C12 equatorial	0.0
2	C3-C4-C5-F6 -45°; C3 on C4 equatorial; C5 on C4 axial; C2 on C12 equatorial	9.5
3	C3-C4-C5-F6 -174°	20.0

C[C@H]1C[C@@]2(C(F)F)CCCC[C@@H]12

conformer	shape	ΔE (kJ/mol)
1	C3-C4-C5-F6 77°	0.0
2	C3-C4-C5-F6 -47°	3.6
3	C3-C4-C5-F6 -50°	3.8
4	C3-C4-C5-F6 -51°	6.7
5	C3-C4-C5-F6 -168°	10.6